## Bond strengths (calculated, gas phase, 298.15 K, some bonds left out, ±0.5 kcal/mol)

### CP(C)CCN=[N+]=[N-]

bond: radicals formed, bond dissociation enthalpy (kcal/mol)
C-N: [CH2]CP(C)C + [N]=[N+]=[N-], 70.9
C-P: C[P]C + [CH2]CN=[N+]=[N-], 73.7
C-P: [CH3] + C[P]CCN=[N+]=[N-], 74.8
C-C: [CH2]P(C)C + [CH2]N=[N+]=[N-], 76.2
C-H: CP(C)C[CH]N=[N+]=[N-] + [H], 89.5
C-H: CP(C)[CH]CN=[N+]=[N-] + [H], 95.3
C-H: [CH2]P(C)CCN=[N+]=[N-] + [H], 97.9

### COC(=O)CC(F)F

C-O: [CH3] + [O]C(=O)CC(F)F, 89.9
C-C: [CH2]C(=O)OC + F[CH]F, 90.7
C-C: CO[C]=O + [CH2]C(F)F, 94.5
C-H: COC(=O)[CH]C(F)F + [H], 98.4
C-H: [CH2]OC(=O)CC(F)F + [H], 100.0
C-O: C[O] + O=[C]CC(F)F, 101.7
C-H: COC(=O)C[C](F)F + [H], 103.0
C-F: COC(=O)C[CH]F + [F], 121.2

### CCCC(=NC)OC

C-O: CCCC([O])=NC + [CH3], 71.3
C-N: CCCC(=[N])OC + [CH3], 78.2
C-C: [CH2]C + [CH2]C(=NC)OC, 81.8
C-H: [CH2]N=C(CCC)OC + [H], 89.4
C-C: [CH3] + [CH2]CC(=NC)OC, 90.1
C-C: [CH2]CC + CN=[C]OC, 93.2
C-H: CC[CH]C(=NC)OC + [H], 93.7
C-O: CCC[C]=NC + C[O], 95.2
C-H: [CH2]OC(CCC)=NC + [H], 98.7
C-H: C[CH]CC(=NC)OC + [H], 98.9
C-H: [CH2]CCC(=NC)OC + [H], 101.5

### CC(C=O)S(C)=O

C-S: C[CH]C=O + C[S]=O, 41.9
C-S: CC(C=O)[S]=O + [CH3], 54.4
C-C: C[CH]S(C)=O + [CH]=O, 79.5
C-C: [CH3] + CS(=O)[CH]C=O, 82.3
C-H: C[C](C=O)S(C)=O + [H], 87.7
C-H: CC([C]=O)S(C)=O + [H], 89.3
C-H: [CH2]C(C=O)S(C)=O + [H], 99.7
C-H: [CH2]S(=O)C(C)C=O + [H], 100.9

### C#CCC(O)(O)C#CC

C-C: C#C[CH2] + CC#C[C](O)O, 69.5
C-O: C#CC[C](O)C#CC + [OH], 88.7
C-H: C#CCC(O)(O)C#C[CH2] + [H], 91.6
C-H: C#C[CH]C(O)(O)C#CC + [H], 92.4
O-H: C#CCC([O])(O)C#CC + [H], 110.0
C-C: C#CC[C](O)O + [C]#CC, 117.8
C-C: [C]#CC(O)(O)CC#C + [CH3], 126.7
C-C: [C]#C + [CH2]C(O)(O)C#CC, 127.1
C-H: [C]#CCC(O)(O)C#CC + [H], 133.2

### COOC(=O)C[N+](=O)[O-]

O-O: C[O] + [O]C(=O)C[N+](=O)[O-], 39.0
C-N: [CH2]C(=O)OOC + O=[N+][O-], 51.0
C-O: [CH3] + [O]OC(=O)C[N+](=O)[O-], 76.2
C-O: CO[O] + O=[C]C[N+](=O)[O-], 76.7
C-H: COOC(=O)[CH][N+](=O)[O-] + [H], 99.6

### Fc1cscc1S

S-H: Fc1cscc1[S] + [H], 79.3
C-S: Fc1[c]csc1 + [SH], 91.3
C-H: Fc1cs[c]c1S + [H], 118.8
C-F: [F] + Sc1[c]csc1, 126.0

### CB(C)CP(C)C

C-P: [CH2]B(C)C + C[P]C, 68.6
C-P: C[P]CB(C)C + [CH3], 72.5
C-H: CB(C)[CH]P(C)C + [H], 87.7
C-H: [CH2]B(C)CP(C)C + [H], 96.0
C-H: [CH2]P(C)CB(C)C + [H], 96.2
C-B: C[B]C + [CH2]P(C)C, 99.1
C-B: [CH3] + C[B]CP(C)C, 103.7